# Bond lengths and angles, computed (gas phase, atoms numbered as in the SMILES, hydrogens last)

## COC(=O)/C=N/OC(=O)CO

bond: length (Å)
C1-O2: 1.436
O2-C3: 1.328
C3=O4: 1.205
C3-C5: 1.488
C5=N6: 1.273
N6-O7: 1.403
O7-C8: 1.367
C8=O9: 1.196
C8-C10: 1.510
C10-O11: 1.399
C1-H12: 1.086
C1-H13: 1.083
C1-H14: 1.086
C5-H15: 1.083
C10-H16: 1.091
C10-H17: 1.091
O11-H18: 0.964

angle: value (degrees)
C1-O2-C3: 114.1
O2-C3-O4: 125.4
O2-C3-C5: 113.5
O4-C3-C5: 121.1
C3-C5-N6: 119.8
C5-N6-O7: 109.2
N6-O7-C8: 112.2
O7-C8-O9: 118.0
O7-C8-C10: 118.7
O9-C8-C10: 123.3
C8-C10-O11: 109.7

## COC(=O)/C=N\OC(=O)CO

bond: length (Å)
C1-O2: 1.438
O2-C3: 1.326
C3=O4: 1.202
C3-C5: 1.501
C5=N6: 1.272
N6-O7: 1.411
O7-C8: 1.363
C8=O9: 1.197
C8-C10: 1.510
C10-O11: 1.399
C1-H12: 1.082
C1-H13: 1.086
C1-H14: 1.086
C5-H15: 1.081
C10-H16: 1.091
C10-H17: 1.091
O11-H18: 0.964

angle: value (degrees)
C1-O2-C3: 114.4
O2-C3-O4: 126.0
O2-C3-C5: 112.0
O4-C3-C5: 121.9
C3-C5-N6: 126.0
C5-N6-O7: 110.0
N6-O7-C8: 112.3
O7-C8-O9: 118.1
O7-C8-C10: 118.8
O9-C8-C10: 123.1
C8-C10-O11: 109.7

## N#CCc1ccc(-c2ccc(C(F)(F)F)cc2)o1

bond: length (Å)
N1#C2: 1.155
C2-C3: 1.467
C3-C4: 1.488
C4:C5: 1.355
C5:C6: 1.429
C6:C7: 1.362
C7-C8: 1.455
C8:C9: 1.398
C9:C10: 1.384
C10:C11: 1.392
C11-C12: 1.499
C12-F13: 1.336
C12-F14: 1.342
C12-F15: 1.338
C11:C16: 1.389
C16:C17: 1.388
C7:O18: 1.366
O18:C4: 1.358
C17:C8: 1.397
C3-H19: 1.091
C3-H20: 1.088
C5-H21: 1.076
C6-H22: 1.075
C9-H23: 1.081
C10-H24: 1.080
C16-H25: 1.080
C17-H26: 1.080

angle: value (degrees)
N1-C2-C3: 179.8
C2-C3-C4: 112.5
C3-C4-C5: 133.1
C3-C4-O18: 116.4
C5-C4-O18: 110.5
C4-C5-C6: 106.1
C5-C6-C7: 106.5
C6-C7-C8: 133.4
C6-C7-O18: 109.6
C8-C7-O18: 116.9
C7-C8-C9: 120.0
C7-C8-C17: 120.8
C9-C8-C17: 119.2
C8-C9-C10: 120.5

## CS(=O)(=O)c1nnnn1C(=O)c1cnnnc1

bond: length (Å)
C1-S2: 1.757
S2=O3: 1.423
S2=O4: 1.426
S2-C5: 1.791
C5:N6: 1.305
N6:N7: 1.372
N7:N8: 1.276
N8:N9: 1.361
N9-C10: 1.431
C10=O11: 1.196
C10-C12: 1.484
C12:C13: 1.384
C13:N14: 1.337
N14:N15: 1.320
N15:N16: 1.325
N16:C17: 1.331
N9:C5: 1.358
C17:C12: 1.387
C1-H18: 1.085
C1-H19: 1.085
C1-H20: 1.089
C13-H21: 1.079
C17-H22: 1.081

angle: value (degrees)
C1-S2-O3: 109.2
C1-S2-O4: 109.5
C1-S2-C5: 100.2
O3-S2-O4: 121.9
O3-S2-C5: 107.6
O4-S2-C5: 106.2
S2-C5-N6: 123.4
S2-C5-N9: 127.6
N6-C5-N9: 109.0
C5-N6-N7: 105.9
N6-N7-N8: 111.0
N7-N8-N9: 107.0
N8-N9-C10: 123.3
N8-N9-C5: 107.1

## C=C/C=C(\C(=O)NC(C)=O)c1cccs1

bond: length (Å)
C1=C2: 1.341
C2-C3: 1.449
C3=C4: 1.352
C4-C5: 1.504
C5=O6: 1.211
C5-N7: 1.382
N7-C8: 1.404
C8-C9: 1.497
C8=O10: 1.209
C4-C11: 1.458
C11:C12: 1.375
C12:C13: 1.419
C13:C14: 1.365
C14:S15: 1.711
S15:C11: 1.728
C1-H16: 1.082
C1-H17: 1.079
C2-H18: 1.083
C3-H19: 1.086
N7-H20: 1.009
C9-H21: 1.085
C9-H22: 1.087
C9-H23: 1.088
C12-H24: 1.078
C13-H25: 1.079
C14-H26: 1.077

angle: value (degrees)
C1-C2-C3: 122.2
C2-C3-C4: 126.6
C3-C4-C5: 121.4
C3-C4-C11: 123.4
C5-C4-C11: 115.2
C4-C5-O6: 122.6
C4-C5-N7: 113.3
O6-C5-N7: 124.1
C5-N7-C8: 129.6
N7-C8-C9: 118.4
N7-C8-O10: 117.8
C9-C8-O10: 123.8
C4-C11-C12: 128.1
C4-C11-S15: 121.3